# Tautomeric equilibria, calculated (isolated molecules, 298.15 K, machine-learned potential, ±0.016 eV)

tautomer A,tautomer B,ΔH (A to B) (eV),ΔG (A to B) (eV)
CC1(C=NO)SC1CN,CC1(CN=O)SC1CN,0.716,0.698
CC1CC(C=NO)C1,CC1CC(CN=O)C1,0.681,0.669
CC1CC(C=O)C1,CC1CC(=CO)C1,0.423,0.424
CC1CC1(N)C=NO,CC1CC1(N)CN=O,0.725,0.716
CC1CNC1[N+](=O)[O-],CC1CNC1=[N+]([O-])O,0.609,0.571
CC1CSCC1C(N)=O,CC1CSCC1=C(N)O,1.054,1.020
CC1CSCC1C(N)=O,CC1CSCC1C(=N)O,0.519,0.503